# Bonds broken and formed, calculated (gas phase, 298.15 K, bond dissociation enthalpies in kJ/mol, ±2 kJ/mol)

O=C(F)COC(F)(F)F + S -> O=C(F)CS + OC(F)(F)F; broken C-O in O=C(F)COC(F)(F)F 369.8, S-H in S 380.5; formed C-S in O=C(F)CS 283.5, O-H in OC(F)(F)F 500.1; ΔH 750.3 - 783.6 = -33.3 kJ/mol

C#CCCC(N)=O + C -> CCCC(N)=O + C#C; broken C-C in C#CCCC(N)=O 524.0, C-H in C 438.0; formed C-C in CCCC(N)=O 375.6, C-H in C#C 557.2; ΔH 962.0 - 932.8 = 29.2 kJ/mol

CC(=O)NCC(N)=O + C -> CC(=O)NC(C)C(N)=O + [H][H]; broken C-H in CC(=O)NCC(N)=O 355.9, C-H in C 438.0; formed C-C in CC(=O)NC(C)C(N)=O 319.3, H-H in [H][H] 435.4; ΔH 793.9 - 754.7 = 39.2 kJ/mol

CC(C)(C)CC(N)=O + ClCl -> CC(C)(CCl)CC(N)=O + Cl; broken C-H in CC(C)(C)CC(N)=O 429.9, Cl-Cl in ClCl 242.0; formed C-Cl in CC(C)(CCl)CC(N)=O 369.0, H-Cl in Cl 431.1; ΔH 671.9 - 800.1 = -128.2 kJ/mol